Heats of reaction (computed, isolated molecules, 298.15 K, ±2 kJ/mol):

| reaction | ΔH (kJ/mol) |
| --- | --- |
| CP(C)C=C=CCO -> CP(C)C=C=CC=O + [H][H] | 55 |
| CS(=O)C=C=CCO + ClCl -> O=S(C=C=CCO)CCl + Cl | -104 |
| CSC=C=CCN + Br -> CSC=C(Br)CCN | -115 |
| CSCC=C=CC(C)=O + [H][H] -> CSCCC=CC(C)=O | -159 |
| CSCC=C=CCCO + C=CC=C -> CSCC1CC=CCC1=CCCO | -208 |
| N#CCC=C=CCC=O + OO -> N#CCC=C=CCC(=O)O + O | -370 |
| NCC=C=CC1CO1 + [H][H] -> NCC=CCC1CO1 | -163 |
| NCCC=C=CO + C=CC=C -> NCCC1CC=CCC1=CO | -244 |